**Computed isomers (gas phase, 298.15 K)**

C15H13F3N2O2 (±4 kJ/mol):

| isomer | enthalpy above the lowest of these (kJ/mol) |
| --- | --- |
| CC(=O)c1c[nH]c(C(F)(F)F)c1CNc1cccc(C=O)c1 | 0 |
| C=C[C@@H](Oc1ccc[nH]1)c1ccc(C(F)(F)F)c(C(N)=O)c1 | 53 |

C8H14N2S (±0.9 kJ/mol):

| isomer | enthalpy above the lowest of these (kJ/mol) |
| --- | --- |
| C1NC[C@@H]2[C@@H]3CCS[C@@H]3[C@H]2N1 | 0 |
| C1NC[C@@H]2[C@@H]3CCS[C@H]3[C@@H]2N1 | 34 |
| C1NC[C@@H]2[C@H]3CCS[C@@H]3[C@@H]2N1 | 34 |
| C1NC[C@@H]2[C@H]3CCS[C@@H]3[C@H]2N1 | 65 |

C10H15NO2 (±2 kJ/mol):

| isomer | enthalpy above the lowest of these (kJ/mol) |
| --- | --- |
| Cc1ccc(C[C@@H](O)[C@@H](N)O)cc1 | 0 |
| CN(C)c1cccc(OCCO)c1 | 118 |

C12H14N6O2S (±1.3 kJ/mol):

| isomer | enthalpy above the lowest of these (kJ/mol) |
| --- | --- |
| C(=N\c1nnno1)/N1CO[C@@H](C[C@H]2Cc3csnc3C2)C1 | 0 |
| C(=N\c1nnno1)/N1CO[C@@H](C[C@@H]2Cc3csnc3C2)C1 | 0 |
| C(=N/c1nnno1)/N1CO[C@@H](C[C@@H]2Cc3csnc3C2)C1 | 21 |
| C(=N/c1nnno1)/N1CO[C@@H](C[C@H]2Cc3csnc3C2)C1 | 22 |

C8H8N2O (±2 kJ/mol):

| isomer | enthalpy above the lowest of these (kJ/mol) |
| --- | --- |
| N#Cc1cccc(CN)c1O | 0 |
| N#CCOCc1ccncc1 | 105 |

C12H23N (±1 kJ/mol):

| isomer | enthalpy above the lowest of these (kJ/mol) |
| --- | --- |
| CC(C)(C)[C@@H]1CCC[C@@H]2CCN[C@H]21 | 0 |
| CC(C)(C)[C@@H]1CCC[C@@H]2CCN[C@@H]21 | 0 |
| CC(C)(C)[C@@H]1CCC[C@H]2CCN[C@H]21 | 8 |
| CC(C)(C)[C@@H]1CCC[C@H]2CCN[C@@H]21 | 24 |

C7H11FO2 (±1.9 kJ/mol):

| isomer | enthalpy above the lowest of these (kJ/mol) |
| --- | --- |
| C=CC[C@@H](F)CCC(=O)O | 0 |
| C=C(C)[C@@H](F)CC(=O)OC | 42 |
| C=C(C)C[C@@H](F)C(=O)OC | 55 |

C14H22N2O6S2 (±1.4 kJ/mol):

| isomer | enthalpy above the lowest of these (kJ/mol) |
| --- | --- |
| NS(=O)(=O)[C@@]1(C(=O)O)CCC[C@H]1NC(=O)[C@@H]1CC[C@@H]2O[C@@H]2CCS1 | 0 |
| NS(=O)(=O)[C@@]1(C(=O)O)CCC[C@@H]1NC(=O)[C@@H]1CC[C@H]2O[C@H]2CCS1 | 6 |
| NS(=O)(=O)[C@@]1(C(=O)O)CCC[C@@H]1NC(=O)[C@H]1CC[C@H]2O[C@@H]2CCS1 | 27 |
| NS(=O)(=O)[C@@]1(C(=O)O)CCC[C@@H]1NC(=O)[C@@H]1CC[C@@H]2O[C@H]2CCS1 | 28 |